Computed conformers (isolated molecules, atoms numbered as in the SMILES, hydrogens last, machine-learned potential, ±0.004 eV)

CO/C(CBr)=N/Cc1ccc(F)cc1:

conformer: shape | ΔE (eV)
1: C1-O2-C3-C4 178°; O2-C3-C4-Br5 -93°; C3-N6-C7-C8 83°; N6-C7-C8-C9 -152° | 0.000
2: C1-O2-C3-C4 -176°; O2-C3-C4-Br5 95°; C3-N6-C7-C8 146°; N6-C7-C8-C9 37° | 0.020
3: C1-O2-C3-C4 -178°; O2-C3-C4-Br5 96°; C3-N6-C7-C8 179°; N6-C7-C8-C9 157° | 0.024
4: C1-O2-C3-C4 -177°; O2-C3-C4-Br5 79°; C3-N6-C7-C8 74°; N6-C7-C8-C9 43° | 0.036

O=CCN(C=O)CC1CC1:

1: O1-C2-C3-N4 -1°; C2-C3-N4-C5 104°; C3-N4-C5-O6 3°; C3-N4-C7-C8 -60°; N4-C7-C8-C9 91° | 0.000
2: O1-C2-C3-N4 150°; C2-C3-N4-C5 94°; C3-N4-C5-O6 -1°; C3-N4-C7-C8 67°; N4-C7-C8-C9 -156° | 0.004
3: O1-C2-C3-N4 1°; C2-C3-N4-C5 80°; C3-N4-C5-O6 4°; C3-N4-C7-C8 61°; N4-C7-C8-C9 -89° | 0.018
4: O1-C2-C3-N4 140°; C2-C3-N4-C5 89°; C3-N4-C5-O6 1°; C3-N4-C7-C8 61°; N4-C7-C8-C9 145° | 0.028
5: O1-C2-C3-N4 1°; C2-C3-N4-C5 -103°; C3-N4-C5-O6 -3°; C3-N4-C7-C8 73°; N4-C7-C8-C9 150° | 0.039

ClCC[C@@H](Br)C1CC1:

1: Cl1-C2-C3-C4 63°; C2-C3-C4-Br5 65°; C3-C4-C6-C7 157° | 0.000
2: Cl1-C2-C3-C4 -63°; C2-C3-C4-Br5 176°; C3-C4-C6-C7 162° | 0.024
3: Cl1-C2-C3-C4 176°; C2-C3-C4-Br5 63°; C3-C4-C6-C7 158° | 0.050
4: Cl1-C2-C3-C4 63°; C2-C3-C4-Br5 63°; C3-C4-C6-C7 -80° | 0.065
5: Cl1-C2-C3-C4 179°; C2-C3-C4-Br5 -66°; C3-C4-C6-C7 152° | 0.078

CNc1ccc2nccnc2c1[C@@H](C)c1ccccc1:

1: C1-N2-C3-C4 18°; C11-C12-C13-C14 104°; C12-C13-C15-C16 50° | 0.000
2: C1-N2-C3-C4 -11°; C11-C12-C13-C14 -30°; C12-C13-C15-C16 -51° | 0.142